Calculated geometry (isolated molecules, Å, at the energy minimum)

CC(=O)c1ncccc1C, C8H9NO

19
C8H9NO
H -1.7157 -0.6351 2.5632
C -1.5170 1.5804 -0.6479
C 2.1857 -0.5132 -0.5854
N -1.3899 0.5526 0.1850
C 0.8744 0.2165 -0.5966
H -0.6370 2.8330 -2.1556
H 2.6454 -0.4867 0.3995
H -2.2834 -1.7121 1.3161
C 0.7041 1.2995 -1.4580
C -0.4945 1.9928 -1.4920
H -1.2688 -2.3652 2.6362
H -2.4713 2.0904 -0.6386
C -0.1963 -1.2562 1.1901
H 2.0563 -1.5641 -0.8327
H 2.8605 -0.0566 -1.3077
C -0.2270 -0.1141 0.2135
O 0.7991 -1.9388 1.3289
H 1.5224 1.5932 -2.1021
C -1.4470 -1.5162 1.9841

Rotational constants (GHz): 2.171, 1.263, 0.806

CC(=O)c1ncccc1CN, C8H10N2O

21
C8H10N2O
H 1.6599 1.4797 -2.9848
N -0.8996 -0.1247 -1.5239
H 2.5555 0.2385 1.3626
H 1.2900 -0.8643 1.8767
C -2.4744 -1.6928 0.1158
C 1.6165 0.8562 -0.9227
C 1.0964 0.9979 -2.1991
C -0.3997 -0.2350 -0.2851
H -2.1236 -2.4110 -0.6229
C -0.1702 0.4877 -2.4522
H -3.1484 -1.0165 -0.4066
C 0.8734 0.2368 0.0814
H -0.6139 0.5646 -3.4362
C -1.3217 -0.9162 0.6872
H 1.0824 2.0397 2.0596
O -1.1467 -0.8261 1.8874
N 1.0048 1.1041 2.4361
H 0.0271 0.9268 2.6258
H 2.6085 1.2239 -0.6925
H -2.9914 -2.1933 0.9282
C 1.4751 0.1241 1.4651

Rotational constants (GHz): 1.385, 1.187, 0.672

CC(=O)c1ncccc1Cc1ccccc1, C14H13NO

29
C14H13NO
C 0.4108 -0.3815 1.7168
H -0.6908 3.4015 -3.3739
H -0.5156 -0.7458 -4.3429
C -0.1916 0.2681 -0.6566
C 0.1362 -1.0314 -1.0421
H 0.4768 -1.7382 -0.2989
C -1.0231 2.5618 -1.4320
C -1.4742 3.3681 -2.6195
C 1.7738 -0.5580 1.9514
C -0.0430 -2.2615 3.1745
O -0.9809 3.0460 -0.3180
H 0.5874 1.5636 0.8484
C -0.4911 -1.2433 2.3398
C 2.2277 -1.5747 2.7848
H -1.0448 1.0683 1.1269
H -1.7223 4.3679 -2.2779
H -2.3347 2.8973 -3.0906
C -0.0752 0.7004 0.7925
C 0.0258 -1.4189 -2.3684
H 1.6695 -3.2205 4.0472
C -0.4149 -0.4873 -3.2970
H 0.2766 -2.4236 -2.6764
H 3.2878 -1.6954 2.9585
H 2.4835 0.1086 1.4779
N -0.7354 0.7590 -2.9640
H -0.7560 -2.9183 3.6530
H -1.5524 -1.1126 2.1701
C -0.6291 1.1318 -1.6810
C 1.3192 -2.4313 3.3974

Rotational constants (GHz): 1.088, 0.309, 0.264

CC(=O)c1ncccc1S(C)(=O)=O, C8H9NO3S

22
C8H9NO3S
C -2.3383 0.5940 1.4333
H -1.3818 -2.5098 0.4882
C 0.8987 -1.3431 -2.3019
H 1.7414 -1.8818 -2.7306
H -0.0386 -1.7976 -2.6110
C -0.3330 -0.6813 0.1331
C 0.7340 1.6214 -0.2131
C -0.3331 0.7010 0.3389
O 2.2348 -0.8274 -0.1253
H 2.1082 1.7419 1.3774
S 1.0631 -1.5303 -0.5588
H 0.8133 2.9362 1.4537
O 0.8883 1.6906 -1.4122
N -1.3087 1.3269 0.9986
C 1.5030 2.4275 0.7825
C -1.3956 -1.4362 0.6101
H -3.1157 1.1371 1.9536
O 0.8933 -2.9187 -0.2452
H -3.2818 -1.3225 1.6450
C -2.4317 -0.7799 1.2599
H 0.9373 -0.2855 -2.5447
H 2.1429 3.1374 0.2686

Rotational constants (GHz): 0.949, 0.763, 0.502

CC(C)(C)c1cccnc1C#N, C10H12N2

24
C10H12N2
H -1.1927 -1.8755 1.0437
C 1.4643 2.3841 0.8345
H 2.0721 -1.3395 -0.7187
C -0.0506 -0.8603 -0.5306
H 1.4108 -0.4480 -2.1015
C 1.1929 -1.2073 -1.3499
N -3.1648 -0.1126 1.4484
H 2.3780 2.9560 0.7650
C 0.4149 2.8295 1.6250
H 1.0154 -2.1472 -1.8711
H -0.3833 -2.9448 -0.0942
H 0.5572 -2.1043 1.1419
C 0.1358 0.4542 0.2268
H -1.3253 -1.6756 -2.0657
H 2.1283 0.8432 -0.4784
C 1.3163 1.1946 0.1381
N -0.7275 2.1606 1.7409
H 0.4858 3.7515 2.1857
C -0.8502 1.0136 1.0601
C -2.1333 0.3806 1.2687
H -1.0558 0.0628 -2.2198
C -0.2869 -2.0097 0.4584
H -2.1727 -0.5617 -1.0004
C -1.2288 -0.7441 -1.5070

Rotational constants (GHz): 1.261, 0.950, 0.615

CC(C)(C)c1cccnc1CN, C10H16N2

28
C10H16N2
H -2.5415 -0.3682 -0.7140
C 0.5206 -1.1678 0.4577
C -0.7683 -3.0635 0.1879
H -1.5004 2.9168 -0.7503
C -0.5121 -0.3201 0.0019
H 2.8073 -0.8555 -0.9641
C -0.1752 1.8286 1.2775
H -2.5169 1.6612 -0.0540
C 1.9188 -0.7453 0.8682
H 1.7353 1.2306 -0.7379
C -0.3791 1.2031 -0.1097
C 0.7613 1.5826 -1.0654
H -1.8648 1.4730 -1.6908
C -1.8481 -2.3264 -0.2666
H -1.0427 1.6282 1.9069
N 0.3830 -2.4999 0.5411
H 0.7022 1.4503 1.7944
C -1.6477 1.8389 -0.6870
N 2.9602 -1.2307 -0.0353
H 0.8173 2.6685 -1.1550
H -2.7727 -2.8113 -0.5439
H 2.1082 -1.1760 1.8511
C -1.7067 -0.9504 -0.3569
H -0.0693 2.9102 1.1811
H 2.0237 0.3275 0.9625
H 0.5697 1.1722 -2.0575
H -0.8225 -4.1410 0.2772
H 2.8604 -2.2356 -0.1193

Rotational constants (GHz): 1.175, 0.889, 0.592